Calculated positions (Å) and forces (eV/Å, ±0.009), a distorted molecule. Atoms in the order of the SMILES, hydrogens last

**OB(O)CC[C@H](Br)c1ccco1**

Energy above the relaxed shape: 6.204 eV

Positions:
O1 0.725 0.219 -1.983
B2 -0.709 0.427 -1.902
O3 -1.370 -0.524 -2.608
C4 -1.478 1.078 -0.653
C5 -0.750 1.887 0.583
C6 -0.652 0.582 1.367
Br7 0.153 1.276 3.210
C8 0.320 -0.436 1.053
C9 0.215 -1.764 1.106
C10 1.517 -2.441 0.411
C11 2.212 -1.230 0.468
O12 1.557 0.063 0.634
H13 1.335 0.788 -1.418
H14 -0.871 -1.064 -3.063
H15 -1.743 2.058 -1.309
H16 -2.481 0.781 -0.430
H17 0.073 2.082 0.353
H18 -1.397 2.647 0.894
H19 -1.546 0.159 1.545
H20 -0.547 -2.416 0.998
H21 1.810 -3.332 0.238
H22 3.311 -0.987 0.057

Forces:
O1 -0.770 2.398 0.522
B2 2.537 -2.966 2.663
O3 -4.605 4.716 3.067
C4 0.818 5.534 -3.188
C5 -11.927 -8.525 0.726
C6 2.798 3.150 2.293
Br7 -0.613 -0.299 -0.056
C8 0.260 1.504 -0.829
C9 3.703 -1.833 -2.953
C10 -3.159 12.655 4.292
C11 4.211 0.549 -3.550
O12 -0.226 -5.131 1.152
H13 -1.689 -1.201 -1.080
H14 4.040 -3.971 -3.649
H15 0.021 -1.417 0.839
H16 -0.291 -0.726 0.249
H17 12.406 3.917 -3.619
H18 -0.562 0.734 0.989
H19 -3.042 -1.212 1.150
H20 -3.178 -1.159 0.777
H21 1.837 -5.936 -0.932
H22 -2.571 -0.784 1.137